Enthalpies of homolysis of NCC1CCC1C(=O)O (computed, gas phase, 298.15 K, from a machine-learned potential, ±0.02 eV)

bond	radicals formed	enthalpy of homolysis (eV)
C-C	[CH2]N + O=C(O)C1[CH]CC1	3.777
C-N	[NH2] (amino radical) + [CH2]C1CCC1C(=O)O	3.811
C-H	N[CH]C1CCC1C(=O)O + [H] (hydrogen atom)	4.062
C-H	NCC1CC[C]1C(=O)O + [H] (hydrogen atom)	4.069
C-C	NCC1[CH]CC1 + O=[C]O	4.210
C-H	NC[C]1CCC1C(=O)O + [H] (hydrogen atom)	4.288
N-H	[NH]CC1CCC1C(=O)O + [H] (hydrogen atom)	4.371
C-H	NCC1[CH]CC1C(=O)O + [H] (hydrogen atom)	4.381
C-H	NCC1C[CH]C1C(=O)O + [H] (hydrogen atom)	4.421
O-H	NCC1CCC1C([O])=O + [H] (hydrogen atom)	4.837
C-O	NCC1CCC1[C]=O + [OH] (hydroxyl radical)	4.842